Molecules relaxed and distorted, computed positions (Å). Atoms in the order of the SMILES, hydrogens last

## O=C(/C=C\CCO)OCC1CC1

Relaxed:
atom x y z
O1 0.668 0.084 0.428
C2 -0.218 0.825 0.050
C3 -0.163 1.721 -1.120
C4 0.721 1.608 -2.120
C5 1.799 0.583 -2.270
C6 3.145 1.069 -1.733
O7 3.102 1.400 -0.364
O8 -1.394 0.951 0.678
C9 -1.594 0.136 1.853
C10 -2.331 -1.120 1.520
C11 -1.568 -2.307 1.003
C12 -2.111 -2.316 2.404
H13 -0.917 2.495 -1.145
H14 0.653 2.348 -2.910
H15 1.925 0.352 -3.330
H16 1.529 -0.337 -1.755
H17 3.463 1.967 -2.266
H18 3.890 0.289 -1.921
H19 2.450 0.827 0.057
H20 -0.625 -0.089 2.296
H21 -2.168 0.767 2.527
H22 -3.331 -0.976 1.137
H23 -2.056 -2.930 0.271
H24 -0.504 -2.188 0.879
H25 -1.403 -2.213 3.213
H26 -2.961 -2.943 2.622

1.119 eV higher:
atom x y z
O1 0.721 0.115 0.429
C2 -0.208 0.875 0.060
C3 -0.123 1.707 -1.115
C4 0.761 1.590 -2.115
C5 1.802 0.572 -2.259
C6 3.127 1.009 -1.665
O7 3.074 1.394 -0.298
O8 -1.401 0.918 0.670
C9 -1.579 0.168 1.792
C10 -2.298 -1.128 1.566
C11 -1.559 -2.292 1.023
C12 -2.131 -2.295 2.479
H13 -0.897 2.423 -1.190
H14 0.664 2.276 -2.881
H15 1.942 0.293 -3.265
H16 1.573 -0.304 -1.688
H17 3.423 1.923 -2.262
H18 3.867 0.269 -1.878
H19 2.477 0.769 -0.042
H20 -0.596 -0.044 2.247
H21 -2.197 0.714 2.512
H22 -3.368 -0.978 1.186
H23 -2.011 -2.900 0.317
H24 -0.426 -2.173 0.869
H25 -1.401 -2.208 3.180
H26 -2.948 -2.920 2.594

## CC(=O)NCOC(=O)CN

8.640 eV higher:
atom x y z
C1 -2.471 0.250 2.134
C2 -1.128 0.173 2.153
O3 -0.143 0.582 3.083
N4 -0.474 -0.934 1.303
C5 0.787 -0.978 1.243
O6 1.338 -0.049 0.218
C7 0.982 -0.070 -1.322
O8 0.134 -1.039 -1.542
C9 1.556 0.807 -2.229
N10 0.657 0.646 -3.445
H11 -2.883 -0.559 1.763
H12 -2.660 1.248 1.969
H13 -2.820 0.240 3.357
H14 -1.181 -1.106 0.849
H15 1.084 -2.043 0.617
H16 1.424 -0.762 1.981
H17 2.519 0.258 -2.288
H18 1.542 1.719 -1.798
H19 1.198 0.931 -4.286
H20 0.474 -0.192 -3.657

Relaxed:
atom x y z
C1 -2.432 0.291 2.354
C2 -0.940 0.096 2.280
O3 -0.171 0.640 3.046
N4 -0.510 -0.746 1.286
C5 0.871 -0.915 1.010
O6 1.359 0.014 0.018
C7 0.891 -0.207 -1.216
O8 0.101 -1.080 -1.488
C9 1.500 0.735 -2.218
N10 0.691 0.762 -3.422
H11 -2.985 -0.405 1.728
H12 -2.660 1.308 2.043
H13 -2.744 0.180 3.389
H14 -1.162 -1.085 0.602
H15 1.061 -1.922 0.652
H16 1.438 -0.686 1.904
H17 2.531 0.388 -2.363
H18 1.559 1.723 -1.767
H19 1.235 1.082 -4.210
H20 0.362 -0.173 -3.625